**Vibrations of C=Cc1cc(/C=N\O)cc2ccccc12, C13H11NO (computed, gas phase, harmonic)**

Frequencies (harmonic, cm-1): 31, 82, 96, 125, 152, 192, 222, 261, 279, 361, 408, 413, 432, 470, 490, 506, 534, 568, 603, 628, 668, 703, 761, 768, 798, 802, 870, 894, 902, 924, 927, 933, 940, 976, 992, 998, 1019, 1030, 1058, 1086, 1145, 1175, 1195, 1232, 1265, 1296, 1330, 1354, 1380, 1390, 1412, 1424, 1451, 1464, 1491, 1545, 1619, 1642, 1664, 1677, 1690, 3149, 3164, 3164, 3175, 3178, 3188, 3202, 3212, 3243, 3252, 3838
Zero-point energy: 541.4 kJ/mol
Entropy at 298.15 K (vibrations below 60 cm^-1 counted as 60): 461.0 J/(mol K)
Rotational constants (GHz): 0.821, 0.480, 0.305